**Bond lengths and angles (calculated, isolated molecules, atoms numbered as in the SMILES, hydrogens last)**

**C[Si](C)(C)c1ccccc1C(=O)Nc1ccccc1**

| bond | length (Å) |
| --- | --- |
| C1-Si2 | 1.868 |
| Si2-C3 | 1.875 |
| Si2-C4 | 1.863 |
| Si2-C5 | 1.898 |
| C5:C6 | 1.401 |
| C6:C7 | 1.392 |
| C7:C8 | 1.387 |
| C8:C9 | 1.389 |
| C9:C10 | 1.395 |
| C10-C11 | 1.496 |
| C11=O12 | 1.219 |
| C11-N13 | 1.367 |
| N13-C14 | 1.406 |
| C14:C15 | 1.397 |
| C15:C16 | 1.386 |
| C16:C17 | 1.391 |
| C17:C18 | 1.389 |
| C18:C19 | 1.391 |
| C10:C5 | 1.408 |
| C19:C14 | 1.395 |

| angle | value (degrees) |
| --- | --- |
| C1-Si2-C3 | 106.9 |
| C1-Si2-C4 | 112.7 |
| C1-Si2-C5 | 110.9 |
| C3-Si2-C4 | 107.6 |
| C3-Si2-C5 | 106.5 |
| C4-Si2-C5 | 112.0 |
| Si2-C5-C6 | 118.1 |
| Si2-C5-C10 | 125.3 |
| C6-C5-C10 | 116.5 |
| C5-C6-C7 | 122.4 |
| C6-C7-C8 | 119.9 |
| C7-C8-C9 | 119.2 |
| C8-C9-C10 | 120.6 |
| C9-C10-C11 | 119.0 |

**CO[C@]1(NC(C)=O)NCC[C@H]2CNCN(CN)[C@@H]21**

| bond | length (Å) |
| --- | --- |
| C1-O2 | 1.423 |
| O2-C3 | 1.406 |
| C3-N4 | 1.455 |
| N4-C5 | 1.360 |
| C5-C6 | 1.509 |
| C5=O7 | 1.225 |
| C3-N8 | 1.442 |
| N8-C9 | 1.461 |
| C9-C10 | 1.525 |
| C10-C11 | 1.526 |
| C11-C12 | 1.530 |
| C12-N13 | 1.459 |
| N13-C14 | 1.454 |
| C14-N15 | 1.457 |
| N15-C16 | 1.451 |
| C16-N17 | 1.468 |
| N15-C18 | 1.470 |
| C18-C3 | 1.541 |
| C18-C11 | 1.531 |

| angle | value (degrees) |
| --- | --- |
| C1-O2-C3 | 114.7 |
| O2-C3-N4 | 108.1 |
| O2-C3-N8 | 109.3 |
| O2-C3-C18 | 107.5 |
| N4-C3-N8 | 110.2 |
| N4-C3-C18 | 109.8 |
| N8-C3-C18 | 111.7 |
| C3-N4-C5 | 122.7 |
| N4-C5-C6 | 114.6 |
| N4-C5-O7 | 124.0 |
| C6-C5-O7 | 121.4 |
| C3-N8-C9 | 112.5 |
| N8-C9-C10 | 114.1 |
| C9-C10-C11 | 111.5 |

**O=C(Oc1cc(S)ncc1CC(=O)[C@H]1CO1)[C@H]1CCCNC1**

| bond | length (Å) |
| --- | --- |
| O1=C2 | 1.198 |
| C2-O3 | 1.372 |
| O3-C4 | 1.384 |
| C4:C5 | 1.380 |
| C5:C6 | 1.395 |
| C6-S7 | 1.760 |
| C6:N8 | 1.331 |
| N8:C9 | 1.335 |
| C9:C10 | 1.392 |
| C10-C11 | 1.503 |
| C11-C12 | 1.516 |
| C12=O13 | 1.212 |
| C12-C14 | 1.498 |
| C14-C15 | 1.471 |
| C15-O16 | 1.423 |
| C2-C17 | 1.506 |
| C17-C18 | 1.529 |
| C18-C19 | 1.526 |
| C19-C20 | 1.519 |
| C20-N21 | 1.459 |
| N21-C22 | 1.456 |
| C10:C4 | 1.395 |
| O16-C14 | 1.426 |
| C22-C17 | 1.525 |

| angle | value (degrees) |
| --- | --- |
| O1-C2-O3 | 122.3 |
| O1-C2-C17 | 126.0 |
| O3-C2-C17 | 111.6 |
| C2-O3-C4 | 117.6 |
| O3-C4-C5 | 117.1 |
| O3-C4-C10 | 122.0 |
| C5-C4-C10 | 120.7 |
| C4-C5-C6 | 117.9 |
| C5-C6-S7 | 118.6 |
| C5-C6-N8 | 123.2 |
| S7-C6-N8 | 118.2 |
| C6-N8-C9 | 117.2 |
| N8-C9-C10 | 125.3 |
| C9-C10-C11 | 120.7 |

**O=C(Oc1cc(S)ncc1CC(=O)[C@H]1CO1)[C@@H]1CCCNC1**

| bond | length (Å) |
| --- | --- |
| O1=C2 | 1.199 |
| C2-O3 | 1.363 |
| O3-C4 | 1.389 |
| C4:C5 | 1.378 |
| C5:C6 | 1.396 |
| C6-S7 | 1.761 |
| C6:N8 | 1.329 |
| N8:C9 | 1.336 |
| C9:C10 | 1.389 |
| C10-C11 | 1.494 |
| C11-C12 | 1.516 |
| C12=O13 | 1.210 |
| C12-C14 | 1.497 |
| C14-C15 | 1.470 |
| C15-O16 | 1.424 |
| C2-C17 | 1.515 |
| C17-C18 | 1.529 |
| C18-C19 | 1.525 |
| C19-C20 | 1.520 |
| C20-N21 | 1.462 |
| N21-C22 | 1.459 |
| C10:C4 | 1.392 |
| O16-C14 | 1.426 |
| C22-C17 | 1.525 |

| angle | value (degrees) |
| --- | --- |
| O1-C2-O3 | 123.0 |
| O1-C2-C17 | 124.6 |
| O3-C2-C17 | 112.3 |
| C2-O3-C4 | 116.6 |
| O3-C4-C5 | 117.6 |
| O3-C4-C10 | 121.3 |
| C5-C4-C10 | 121.0 |
| C4-C5-C6 | 117.7 |
| C5-C6-S7 | 118.5 |
| C5-C6-N8 | 123.3 |
| S7-C6-N8 | 118.2 |
| C6-N8-C9 | 117.1 |
| N8-C9-C10 | 125.3 |
| C9-C10-C11 | 120.9 |

**CNc1ccc(CO)c(N)c1**

| bond | length (Å) |
| --- | --- |
| C1-N2 | 1.446 |
| N2-C3 | 1.388 |
| C3:C4 | 1.401 |
| C4:C5 | 1.384 |
| C5:C6 | 1.393 |
| C6-C7 | 1.496 |
| C7-O8 | 1.434 |
| C6:C9 | 1.402 |
| C9-N10 | 1.392 |
| C9:C11 | 1.396 |
| C11:C3 | 1.395 |

| angle | value (degrees) |
| --- | --- |
| C1-N2-C3 | 120.2 |
| N2-C3-C4 | 119.3 |
| N2-C3-C11 | 121.5 |
| C4-C3-C11 | 119.1 |
| C3-C4-C5 | 119.6 |
| C4-C5-C6 | 122.1 |
| C5-C6-C7 | 121.6 |
| C5-C6-C9 | 118.3 |
| C7-C6-C9 | 120.1 |
| C6-C7-O8 | 113.0 |
| C6-C9-N10 | 119.3 |
| C6-C9-C11 | 120.1 |
| N10-C9-C11 | 120.5 |
| C9-C11-C3 | 120.8 |